**Calculated reaction enthalpies from bond strengths (isolated molecules, 298.15 K, bond dissociation enthalpies in kcal/mol, machine-learned potential, ±0.6 kcal/mol)**

CC(=O)Nc1cc(C2CC2)no1 + hydrogen fluoride, F -> fluoromethane, CF + O=CNc1cc(C2CC2)no1: ΔH 21.2 kcal/mol
  broken: C-C in CC(=O)Nc1cc(C2CC2)no1 90.1, F-H in hydrogen fluoride, F 136.3
  formed: C-F in fluoromethane, CF 110.3, C-H in O=CNc1cc(C2CC2)no1 94.9